# Effects of one substituent, calculated (gas phase, 298.15 K, machine-learned potential, ±2 kJ/mol)

## Bond dissociation enthalpy

substituent,molecule,product,bond dissociation enthalpy (kJ/mol)
cyano,CN(C)N(C#N)C(=O)O,CN(C)[N]C#N + O=[C]O,283.4
phenoxy,CN(C)N(Oc1ccccc1)C(=O)O,CN(C)[N]Oc1ccccc1 + O=[C]O,284.3
acetamido,CC(=O)NN(C(=O)O)N(C)C,CC(=O)N[N]N(C)C + O=[C]O,305.1
chloromethyl,CN(C)N(CCl)C(=O)O,CN(C)[N]CCl + O=[C]O,327.0
propargyl,C#CCN(C(=O)O)N(C)C,C#CC[N]N(C)C + O=[C]O,332.5
H,CN(C)NC(=O)O,CN(C)[NH] + O=[C]O,335.3

## Deprotonation enthalpy

substituent,molecule,product,deprotonation enthalpy (kJ/mol)
nitro,CN(C[N+](=O)[O-])C(=O)CC#N,CN(C[N+](=O)[O-])C(=O)[CH-]C#N,1396.0
trifluoromethyl,CN(CC(F)(F)F)C(=O)CC#N,CN(CC(F)(F)F)C(=O)[CH-]C#N,1415.4
methylthio,CSCN(C)C(=O)CC#N,CSCN(C)C(=O)[CH-]C#N,1424.5
acetoxy,CC(=O)OCN(C)C(=O)CC#N,CC(=O)OCN(C)C(=O)[CH-]C#N,1428.7
ethynyl,C#CCN(C)C(=O)CC#N,C#CCN(C)C(=O)[CH-]C#N,1435.4
amino,CN(CN)C(=O)CC#N,CN(CN)C(=O)[CH-]C#N,1435.6
benzyl,CN(CCc1ccccc1)C(=O)CC#N,CN(CCc1ccccc1)C(=O)[CH-]C#N,1436.0
phenyl,CN(Cc1ccccc1)C(=O)CC#N,CN(Cc1ccccc1)C(=O)[CH-]C#N,1436.3
methoxycarbonyl,COC(=O)CN(C)C(=O)CC#N,COC(=O)CN(C)C(=O)[CH-]C#N,1436.6
isopropyl,CC(C)CN(C)C(=O)CC#N,CC(C)CN(C)C(=O)[CH-]C#N,1448.4
H,CN(C)C(=O)CC#N,CN(C)C(=O)[CH-]C#N,1450.2
ethyl,CCCN(C)C(=O)CC#N,CCCN(C)C(=O)[CH-]C#N,1450.9

## Proton affinity

substituent,molecule,product,proton affinity (kJ/mol)
trifluoromethyl,O=C(CS)NCC(F)(F)F,[OH+]=C(CS)NCC(F)(F)F,850.2
bromo,O=C(CS)NCBr,[OH+]=C(CS)NCBr,852.2
mercapto,O=C(CS)NCS,[OH+]=C(CS)NCS,873.4
hydroxy,O=C(CS)NCO,OCNC(=[OH+])CS,875.5
ethynyl,C#CCNC(=O)CS,C#CCNC(=[OH+])CS,879.9
amino,NCNC(=O)CS,NCNC(=[OH+])CS,887.5
methoxycarbonyl,COC(=O)CNC(=O)CS,COC(=O)CNC(=[OH+])CS,891.2
acetoxy,CC(=O)OCNC(=O)CS,CC(=O)OCNC(=[OH+])CS,891.9
isopropyl,CC(C)CNC(=O)CS,CC(C)CNC(=[OH+])CS,896.1
tert-butyl,CC(C)(C)CNC(=O)CS,CC(C)(C)CNC(=[OH+])CS,899.0
ethyl,CCCNC(=O)CS,CCCNC(=[OH+])CS,899.3
benzyl,O=C(CS)NCCc1ccccc1,[OH+]=C(CS)NCCc1ccccc1,899.7